Bond strengths (calculated, isolated molecules, 298.15 K, from a machine-learned potential, ±2 kJ/mol)

C1CC2CSCC2N1:

bond,radicals formed,bond dissociation enthalpy (kJ/mol)
C-H,[CH]1SCC2NCCC12 + [H],380.4
C-H,C1CC2CSC[C]2N1 + [H],380.9
C-H,[CH]1CC2CSCC2N1 + [H],382.9
C-H,[CH]1SCC2CCNC12 + [H],384.9
N-H,C1CC2CSCC2[N]1 + [H],389.5
C-H,C1C[C]2CSCC2N1 + [H],408.5
C-H,[CH]1CNC2CSCC12 + [H],409.3

C1CC2CSCCC2O1:

bond,radicals formed,bond dissociation enthalpy (kJ/mol)
C-H,C1CC2CSCC[C]2O1 + [H],387.7
C-H,[CH]1SCCC2OCCC12 + [H],387.9
C-H,[CH]1CC2CSCCC2O1 + [H],391.2
C-H,[CH]1CC2OCCC2CS1 + [H],392.3
C-H,C1C[C]2CSCCC2O1 + [H],403.2
C-H,[CH]1COC2CCSCC12 + [H],412.3
C-H,[CH]1CSCC2CCOC12 + [H],414.8

C1CC2CSCNC2N1:

bond,radicals formed,bond dissociation enthalpy (kJ/mol)
C-H,C1CC2CSCN[C]2N1 + [H],374.3
C-H,[CH]1CC2CSCNC2N1 + [H],376.1
C-H,[CH]1NC2NCCC2CS1 + [H],378.8
C-H,[CH]1SCNC2NCCC12 + [H],386.2
N-H,C1CC2CSC[N]C2N1 + [H],394.0
N-H,C1CC2CSCNC2[N]1 + [H],395.0
C-H,C1C[C]2CSCNC2N1 + [H],397.1
C-H,[CH]1CNC2NCSCC12 + [H],406.4

C1CC2CSNC2CN1:

bond,radicals formed,bond dissociation enthalpy (kJ/mol)
N-H,C1CC2CS[N]C2CN1 + [H],337.2
C-H,[CH]1SNC2CNCCC12 + [H],383.9
C-H,[CH]1NCCC2CSNC12 + [H],384.2
C-H,[CH]1CC2CSNC2CN1 + [H],387.3
C-H,C1CC2CSN[C]2CN1 + [H],402.8
N-H,C1CC2CSNC2C[N]1 + [H],403.0
C-H,C1C[C]2CSNC2CN1 + [H],409.9
C-H,[CH]1CNCC2NSCC12 + [H],418.4

C1CC2CSSC2C1:

bond,radicals formed,bond dissociation enthalpy (kJ/mol)
C-H,[CH]1SSC2CCCC12 + [H],387.3
C-H,C1C[C]2SSCC2C1 + [H],387.9
C-H,C1C[C]2CSSC2C1 + [H],401.9
C-H,[CH]1CCC2CSSC12 + [H],403.5
C-H,[CH]1CCC2SSCC12 + [H],407.2
C-H,[CH]1CC2CSSC2C1 + [H],410.2

C1CC2NC2CS1:

bond,radicals formed,bond dissociation enthalpy (kJ/mol)
C-H,[CH]1SCCC2NC12 + [H],372.3
C-H,[CH]1CC2NC2CS1 + [H],388.0
N-H,C1CC2[N]C2CS1 + [H],397.3
C-H,[CH]1CSCC2NC12 + [H],397.9
C-H,C1C[C]2NC2CS1 + [H],425.9
C-H,C1CC2N[C]2CS1 + [H],428.6